# Computed conformers of NC[C@@H](O)/C=C\C(=O)C(=O)O (gas phase, atoms numbered as in the SMILES, hydrogens last, machine-learned potential, ±0.004 eV)

| conformer | shape | energy above the lowest (eV) |
| --- | --- | --- |
| 1 | H12-N1-C2-C3 81°; N1-C2-C3-O4 54°; C2-C3-O4-H17 -39°; C2-C3-C5-C6 83°; C5-C6-C7-O8 -10°; hydrogen bond O4-H···N1 2.15 Å; hydrogen bond O11-H···O8 1.99 Å | 0.000 |
| 2 | H12-N1-C2-C3 65°; N1-C2-C3-O4 60°; C2-C3-O4-H17 -165°; C2-C3-C5-C6 170°; C5-C6-C7-O8 14°; hydrogen bond O4-H···O8 2.05 Å; hydrogen bond O11-H···O8 2.01 Å | 0.111 |
| 3 | H12-N1-C2-C3 -161°; N1-C2-C3-O4 55°; C2-C3-O4-H17 -40°; C2-C3-C5-C6 83°; C5-C6-C7-O8 -12°; hydrogen bond O4-H···N1 2.17 Å | 0.119 |
| 4 | H12-N1-C2-C3 79°; N1-C2-C3-O4 53°; C2-C3-O4-H17 -41°; C2-C3-C5-C6 -147°; C5-C6-C7-O8 134°; hydrogen bond O4-H···N1 2.16 Å; hydrogen bond O11-H···O8 2.02 Å | 0.131 |